Vibrations, computed (isolated molecules, harmonic):

**OB(O)n1nnc2c1[C@@H](Nc1ccccc1)SC[C@@H]2O, C11H13BN4O3S**

Harmonic vibrations (cm^-1): 42, 45, 62, 72, 84, 110, 158, 170, 176, 192, 239, 266, 297, 333, 346, 373, 397, 417, 435, 452, 492, 515, 537, 561, 618, 622, 630, 633, 651, 680, 699, 709, 731, 767, 775, 789, 827, 839, 849, 888, 909, 927, 943, 985, 996, 1008, 1019, 1031, 1046, 1052, 1080, 1101, 1104, 1112, 1166, 1175, 1195, 1199, 1225, 1236, 1256, 1259, 1276, 1295, 1307, 1314, 1341, 1350, 1369, 1415, 1435, 1447, 1457, 1484, 1522, 1533, 1550, 1627, 1643, 1650, 3064, 3068, 3089, 3133, 3179, 3190, 3198, 3206, 3214, 3444, 3510, 3781, 3817
Zero-point energy: 666.4 kJ/mol
Entropy at 298.15 K (vibrations below 60 cm^-1 counted as 60): 549.5 J/(mol K)
Rotational constants (GHz): 0.400, 0.310, 0.236

**OB(O)n1nnnc1Br, CH2BBrN4O2**

Harmonic vibrations (cm^-1): 29, 135, 138, 243, 251, 336, 394, 394, 497, 513, 634, 648, 710, 720, 941, 974, 994, 1061, 1106, 1138, 1328, 1345, 1444, 1476, 1501, 3894, 3902
Zero-point energy: 160.0 kJ/mol
Entropy at 298.15 K (vibrations below 60 cm^-1 counted as 60): 384.6 J/(mol K)
Rotational constants (GHz): 1.702, 0.967, 0.617

**OB(O)n1nnnc1C(F)(F)F, C2H2BF3N4O2**

Harmonic vibrations (cm^-1): 20, 79, 137, 138, 166, 207, 327, 336, 398, 400, 417, 498, 515, 568, 586, 650, 655, 725, 768, 773, 938, 980, 996, 1057, 1117, 1134, 1208, 1239, 1252, 1338, 1405, 1492, 1506, 1572, 3896, 3905
Zero-point energy: 199.8 kJ/mol
Entropy at 298.15 K (vibrations below 60 cm^-1 counted as 60): 419.9 J/(mol K)
Rotational constants (GHz): 1.370, 0.895, 0.598

**OB(OB(O)N(O)c1nnno1)OC(F)(F)F, C2H3B2F3N4O6**

Harmonic vibrations (cm^-1): 12, 41, 49, 70, 92, 98, 110, 146, 174, 181, 285, 306, 310, 356, 372, 413, 415, 442, 499, 512, 542, 577, 617, 619, 641, 648, 662, 677, 704, 712, 775, 816, 905, 985, 1017, 1036, 1054, 1122, 1137, 1186, 1200, 1267, 1317, 1347, 1386, 1440, 1453, 1476, 1494, 1534, 1615, 3685, 3750, 3885
Zero-point energy: 288.1 kJ/mol
Entropy at 298.15 K (vibrations below 60 cm^-1 counted as 60): 529.2 J/(mol K)
Rotational constants (GHz): 0.971, 0.251, 0.240

**OB(OC(F)(F)F)[C@@H]1C[C@@H]2CCCCCC[C@@H]2S1, C11H18BF3O2S**

Harmonic vibrations (cm^-1): 29, 37, 47, 80, 93, 100, 131, 156, 190, 219, 232, 235, 262, 284, 290, 348, 375, 381, 437, 446, 454, 484, 484, 532, 546, 622, 632, 665, 675, 712, 713, 724, 744, 777, 815, 832, 845, 903, 920, 934, 946, 971, 998, 1013, 1026, 1046, 1086, 1088, 1099, 1111, 1135, 1145, 1163, 1173, 1200, 1204, 1207, 1232, 1258, 1261, 1267, 1279, 1299, 1305, 1325, 1328, 1345, 1355, 1368, 1378, 1381, 1382, 1389, 1397, 1402, 1410, 1438, 1484, 1488, 1490, 1492, 1499, 1513, 1520, 3009, 3019, 3023, 3024, 3027, 3032, 3043, 3044, 3061, 3064, 3069, 3075, 3077, 3083, 3086, 3089, 3105, 3734
Zero-point energy: 777.3 kJ/mol
Entropy at 298.15 K (vibrations below 60 cm^-1 counted as 60): 555.6 J/(mol K)
Rotational constants (GHz): 0.838, 0.176, 0.161

**OB(OC(F)(F)F)[C@@H]1C[C@H]2CCCCCC[C@@H]2S1, C11H18BF3O2S**

Harmonic vibrations (cm^-1): 19, 30, 40, 79, 93, 103, 121, 168, 199, 224, 235, 257, 261, 283, 317, 349, 364, 375, 428, 441, 473, 486, 509, 518, 547, 604, 630, 649, 711, 726, 743, 767, 782, 811, 819, 825, 841, 882, 890, 914, 938, 967, 997, 1020, 1034, 1047, 1076, 1080, 1109, 1124, 1130, 1144, 1150, 1175, 1186, 1224, 1232, 1235, 1238, 1250, 1271, 1282, 1292, 1302, 1305, 1310, 1341, 1364, 1366, 1378, 1386, 1391, 1394, 1399, 1400, 1417, 1447, 1488, 1489, 1496, 1498, 1503, 1506, 1523, 2997, 3012, 3022, 3024, 3028, 3035, 3038, 3045, 3062, 3064, 3070, 3070, 3072, 3079, 3086, 3090, 3094, 3679
Zero-point energy: 777.5 kJ/mol
Entropy at 298.15 K (vibrations below 60 cm^-1 counted as 60): 553.5 J/(mol K)
Rotational constants (GHz): 0.830, 0.173, 0.161